Calculated binding of pairs of molecules (isolated molecules, best geometry found, against the relaxed molecules far apart, ±0.1 kcal/mol)

| pair | binding energy (kcal/mol) |
| --- | --- |
| N#C/C=C/P with Clc1ccccc1 | 5.9 |
| CO/C=C/CF with S | 3.7 |
| NC(N)=[NH2+] with CCO | 20.3 |
| C[SiH2]C(C)=O with Cl | 6.7 |

21
N#C/C=C/P and Clc1ccccc1, binding energy 5.9 kcal/mol
N 1.916 -2.674 -1.289
C 2.171 -1.599 -0.939
C 2.479 -0.280 -0.481
C 1.573 0.706 -0.533
P 1.879 2.431 -0.073
H 3.469 -0.131 -0.072
H 0.596 0.494 -0.955
H 0.959 2.473 0.998
H 3.005 2.195 0.745
Cl -0.416 0.333 2.997
C -1.049 -0.034 1.427
C -0.795 -1.278 0.864
C -1.280 -1.555 -0.409
C -2.010 -0.597 -1.105
C -2.260 0.643 -0.525
C -1.780 0.932 0.748
H -0.212 -2.007 1.407
H -1.063 -2.512 -0.860
H -2.382 -0.816 -2.096
H -2.830 1.388 -1.060
H -1.966 1.890 1.211

16
CO/C=C/CF and S, binding energy 3.7 kcal/mol
C -1.111 1.394 1.531
O -1.794 0.459 0.710
C -1.137 0.055 -0.389
C 0.066 0.451 -0.821
C 0.633 -0.132 -2.060
F 1.701 -0.994 -1.753
H -1.768 1.594 2.369
H -0.920 2.317 0.982
H -0.170 0.975 1.887
H -1.718 -0.675 -0.937
H 0.664 1.168 -0.278
H -0.108 -0.722 -2.596
H 1.045 0.625 -2.724
S 1.029 -1.946 1.613
H 1.593 -1.816 0.408
H 1.995 -2.754 2.059

19
NC(N)=[NH2+] and CCO, binding energy 20.3 kcal/mol
N 0.954 -0.395 1.784
C 1.962 -0.073 0.987
N 3.218 -0.318 1.352
N 1.699 0.496 -0.181
H 0.011 -0.183 1.477
H 1.110 -0.858 2.658
H 3.986 -0.101 0.746
H 3.426 -0.733 2.241
H 2.437 0.799 -0.787
H 0.731 0.676 -0.422
C -2.540 0.208 -1.917
C -1.995 -0.411 -0.655
O -1.140 0.508 0.068
H -3.168 -0.511 -2.439
H -1.736 0.511 -2.585
H -3.153 1.080 -1.690
H -1.364 -1.270 -0.874
H -2.797 -0.737 0.006
H -1.643 1.311 0.229